# Deprotonation enthalpies, calculated (gas phase, 298.15 K, from a machine-learned potential, ±1.8 kJ/mol)

## NCC1(N)CCOCO1

| ion formed | atom | deprotonation enthalpy (kJ/mol) |
| --- | --- | --- |
| [NH-]CC1(N)CCOCO1 | N | 1618.3 |

## N=CC=CCO

| ion formed | atom | deprotonation enthalpy (kJ/mol) |
| --- | --- | --- |
| N=CC=CC[O-] | O | 1525.5 |

## C=CN(C)CS

| ion formed | atom | deprotonation enthalpy (kJ/mol) |
| --- | --- | --- |
| C=CN(C)C[S-] | S | 1459.4 |